## Conformers (calculated, isolated molecules, atoms numbered as in the SMILES, hydrogens last, ±0.1 kcal/mol)

### CC(=O)Oc1ccc2c(C(C)=O)c[nH]c2c1

conformer: shape | energy above the lowest (kcal/mol)
1: C1-C2-O4-C5 180°; C2-O4-C5-C6 -124°; C8-C9-C10-C11 179° | 0.00
2: C1-C2-O4-C5 -179°; C2-O4-C5-C6 126°; C8-C9-C10-C11 -1° | 1.03
3: C1-C2-O4-C5 0°; C2-O4-C5-C6 88°; C8-C9-C10-C11 180° | 3.61
4: C1-C2-O4-C5 2°; C2-O4-C5-C6 88°; C8-C9-C10-C11 1° | 4.87

### OB(O)[C@@H](Br)CCBr

1: H9-O1-B2-O3 1°; O1-B2-O3-H10 178°; O1-B2-C4-Br5 -172°; B2-C4-C6-C7 175°; C4-C6-C7-Br8 -62° | 0.00
2: H9-O1-B2-O3 -4°; O1-B2-O3-H10 179°; O1-B2-C4-Br5 178°; B2-C4-C6-C7 -75°; C4-C6-C7-Br8 59° | 0.60
3: H9-O1-B2-O3 1°; O1-B2-O3-H10 0°; O1-B2-C4-Br5 -81°; B2-C4-C6-C7 84°; C4-C6-C7-Br8 -60° | 5.64
4: H9-O1-B2-O3 -4°; O1-B2-O3-H10 5°; O1-B2-C4-Br5 -91°; B2-C4-C6-C7 67°; C4-C6-C7-Br8 179° | 5.80
5: H9-O1-B2-O3 4°; O1-B2-O3-H10 -6°; O1-B2-C4-Br5 3°; B2-C4-C6-C7 -74°; C4-C6-C7-Br8 62° | 6.42

### CC(C)c1ccc2cccc(C(=O)O)c2c1

1: C1-C2-C4-C5 -63°; C10-C11-C12-O13 -163°; C11-C12-O14-H29 -178° | 0.00
2: C1-C2-C4-C5 118°; C10-C11-C12-O13 168°; C11-C12-O14-H29 179° | 0.26
3: C1-C2-C4-C5 62°; C10-C11-C12-O13 -24°; C11-C12-O14-H29 -178° | 1.45
4: C1-C2-C4-C5 118°; C10-C11-C12-O13 -23°; C11-C12-O14-H29 -178° | 1.83

### CC(=O)C[C@@H](C#N)CCCO

1: C1-C2-C4-C5 173°; C2-C4-C5-C6 166°; C4-C5-C8-C9 159°; C5-C8-C9-C10 -84°; C8-C9-C10-O11 60°; hydrogen bond O11-H···O3 2.02 Å | 0.00
2: C1-C2-C4-C5 166°; C2-C4-C5-C6 172°; C4-C5-C8-C9 -47°; C5-C8-C9-C10 -63°; C8-C9-C10-O11 79° | 1.41
3: C1-C2-C4-C5 172°; C2-C4-C5-C6 165°; C4-C5-C8-C9 175°; C5-C8-C9-C10 180°; C8-C9-C10-O11 179° | 2.19
4: C1-C2-C4-C5 167°; C2-C4-C5-C6 168°; C4-C5-C8-C9 -63°; C5-C8-C9-C10 -177°; C8-C9-C10-O11 -66° | 2.42
5: C1-C2-C4-C5 168°; C2-C4-C5-C6 168°; C4-C5-C8-C9 -60°; C5-C8-C9-C10 -172°; C8-C9-C10-O11 -176° | 2.50

### N[C@@]1(OC(=O)c2ccccc2)CCNC[C@@H]2[C@@H](Cl)CC[C@@H]21

1: H22-N1-C2-O3 57°; N1-C2-O3-C4 59°; C2-O3-C4-O5 0°; O3-C4-C6-C7 2°; hydrogen bond N1-H···O5 2.27 Å | 0.00
2: H22-N1-C2-O3 62°; N1-C2-O3-C4 53°; C2-O3-C4-O5 -1°; O3-C4-C6-C7 179°; hydrogen bond N1-H···O5 2.18 Å | 0.78
3: H22-N1-C2-O3 59°; N1-C2-O3-C4 -56°; C2-O3-C4-O5 3°; O3-C4-C6-C7 3°; hydrogen bond N1-H···O5 2.20 Å | 2.35

### N[C@@]1(OC(=O)c2ccccc2)CCNC[C@@H]2[C@H](Cl)CC[C@@H]21

1: H22-N1-C2-O3 -60°; N1-C2-O3-C4 57°; C2-O3-C4-O5 1°; O3-C4-C6-C7 -1°; hydrogen bond N1-H···O5 2.22 Å | 0.00
2: H22-N1-C2-O3 59°; N1-C2-O3-C4 -55°; C2-O3-C4-O5 1°; O3-C4-C6-C7 -179°; hydrogen bond N1-H···O5 2.21 Å | 0.88
3: H22-N1-C2-O3 -61°; N1-C2-O3-C4 54°; C2-O3-C4-O5 -1°; O3-C4-C6-C7 -3°; hydrogen bond N1-H···O5 2.19 Å | 1.19
4: H22-N1-C2-O3 56°; N1-C2-O3-C4 57°; C2-O3-C4-O5 3°; O3-C4-C6-C7 2°; hydrogen bond N1-H···O5 2.20 Å | 1.93
5: H22-N1-C2-O3 56°; N1-C2-O3-C4 57°; C2-O3-C4-O5 2°; O3-C4-C6-C7 -179°; hydrogen bond N1-H···O5 2.20 Å | 2.32